Relaxed molecules, calculated positions (Å). Atoms in the order of the SMILES, hydrogens last

N#CBCc1ccco1:

atom x y z
N1 0.52 3.23 -1.36
C2 0.79 2.11 -1.24
B3 1.21 0.63 -1.07
C4 1.68 0.12 0.32
C5 0.27 -0.35 0.48
C6 -0.92 0.33 0.61
C7 -1.95 -0.66 0.55
C8 -1.32 -1.84 0.37
O9 0.02 -1.68 0.31
H10 1.12 -0.10 -2.00
H11 2.35 -0.72 0.33
H12 1.95 0.87 1.06
H13 -1.03 1.39 0.74
H14 -3.01 -0.50 0.62
H15 -1.67 -2.85 0.27

Bonds of each atom but hydrogen, with their lengths:
N1: C2 1.16
C2: N1 1.16, B3 1.55
B3: C2 1.55, C4 1.55, H10 1.19
C4: B3 1.55, C5 1.49, H11 1.07, H12 1.09
C5: C4 1.49, C6 1.38, O9 1.36
C6: C5 1.38, C7 1.43, H13 1.07
C7: C6 1.43, C8 1.35, H14 1.07
C8: C7 1.35, O9 1.35, H15 1.07
O9: C5 1.36, C8 1.35

Triple bond: N1#C2
Aromatic bonds: C5:C6, C5:O9, C6:C7, C7:C8, C8:O9

CC[C@@H](O)[C@H](O)CO:

atom x y z
C1 -1.59 1.39 1.81
C2 -1.17 0.09 1.15
C3 -0.21 0.30 0.00
O4 0.96 0.93 0.53
C5 0.19 -1.01 -0.69
O6 1.05 -1.76 0.15
C7 0.88 -0.78 -2.02
O8 2.09 -0.05 -1.87
H9 -2.27 1.21 2.64
H10 -2.09 2.04 1.10
H11 -0.72 1.92 2.19
H12 -2.05 -0.44 0.77
H13 -0.70 -0.57 1.88
H14 -0.68 0.95 -0.74
H15 1.56 1.06 -0.22
H16 -0.71 -1.60 -0.87
H17 1.45 -1.12 0.76
H18 1.07 -1.74 -2.50
H19 0.24 -0.18 -2.68
H20 2.71 -0.64 -1.43

Bonds of each atom but hydrogen, with their lengths:
C1: C2 1.52, H9 1.09, H10 1.08, H11 1.09
C2: C1 1.52, C3 1.51, H12 1.10, H13 1.09
C3: C2 1.51, O4 1.43, C5 1.53, H14 1.09
O4: C3 1.43, H15 0.97
C5: C3 1.53, O6 1.42, C7 1.52, H16 1.09
O6: C5 1.42, H17 0.97
C7: C5 1.52, O8 1.42, H18 1.09, H19 1.10
O8: C7 1.42, H20 0.96

C3 [C@@H]: H14, O4, C5 clockwise seen from C2
C5 [C@H]: H16, O6, C7 anticlockwise seen from C3

C#C[C@@H](N)C(=O)NCC(=O)OC:

atom x y z
C1 -2.78 -3.27 2.18
C2 -2.54 -2.30 1.52
C3 -2.26 -1.06 0.79
N4 -2.18 0.13 1.64
C5 -1.00 -1.22 -0.08
O6 -0.79 -2.25 -0.70
N7 -0.21 -0.14 -0.13
C8 0.95 -0.13 -0.97
C9 1.62 1.21 -0.87
O10 1.23 2.13 -0.20
O11 2.72 1.25 -1.63
C12 3.41 2.51 -1.61
H13 -2.98 -4.15 2.75
H14 -3.07 -0.89 0.07
H15 -1.66 -0.09 2.48
H16 -3.11 0.40 1.94
H17 -0.47 0.70 0.37
H18 0.70 -0.33 -2.01
H19 1.66 -0.91 -0.67
H20 2.76 3.30 -1.97
H21 4.26 2.38 -2.27
H22 3.74 2.74 -0.60

Bonds of each atom but hydrogen, with their lengths:
C1: C2 1.20, H13 1.07
C2: C1 1.20, C3 1.47
C3: C2 1.47, N4 1.46, C5 1.54, H14 1.10
N4: C3 1.46, H15 1.01, H16 1.01
C5: C3 1.54, O6 1.22, N7 1.34
O6: C5 1.22
N7: C5 1.34, C8 1.43, H17 1.01
C8: N7 1.43, C9 1.50, H18 1.09, H19 1.10
C9: C8 1.50, O10 1.20, O11 1.34
O10: C9 1.20
O11: C9 1.34, C12 1.44
C12: O11 1.44, H20 1.08, H21 1.08, H22 1.09

Double bonds: C5=O6, C9=O10
Triple bond: C1#C2

C3 [C@@H]: H14, N4, C5 clockwise seen from C2

O=C(O)C/C=N\OC(=O)C[SiH3]:

atom x y z
O1 3.53 1.89 0.74
C2 3.11 1.67 -0.36
O3 3.66 2.17 -1.48
C4 1.92 0.81 -0.69
C5 1.25 0.29 0.54
N6 0.20 -0.43 0.57
O7 -0.22 -0.69 -0.76
C8 -1.39 -1.42 -0.85
O9 -1.77 -1.66 -1.96
C10 -2.08 -1.81 0.41
Si11 -3.19 -0.43 1.06
H12 4.42 2.70 -1.20
H13 2.24 -0.01 -1.33
H14 1.22 1.38 -1.29
H15 1.66 0.54 1.51
H16 -2.71 -2.66 0.17
H17 -1.38 -2.07 1.19
H18 -4.26 -0.17 0.08
H19 -3.78 -0.89 2.33
H20 -2.41 0.80 1.28

Bonds of each atom but hydrogen, with their lengths:
O1: C2 1.20
C2: O1 1.20, O3 1.34, C4 1.50
O3: C2 1.34, H12 0.97
C4: C2 1.50, C5 1.49, H13 1.09, H14 1.08
C5: C4 1.49, N6 1.27, H15 1.08
N6: C5 1.27, O7 1.42
O7: N6 1.42, C8 1.38
C8: O7 1.38, O9 1.20, C10 1.49
O9: C8 1.20
C10: C8 1.49, Si11 1.89, H16 1.08, H17 1.08
Si11: C10 1.89, H18 1.47, H19 1.47, H20 1.47

Double bonds: O1=C2, C5=N6, C8=O9

C5=N6 Z: C4 and O7 on the same side

CN(C)C(=N)CC1CC1:

atom x y z
C1 -2.94 -0.39 -0.84
N2 -1.78 -0.61 0.01
C3 -2.04 -0.42 1.42
C4 -0.56 -0.22 -0.52
N5 -0.50 0.16 -1.74
C6 0.63 -0.32 0.42
C7 1.95 -0.17 -0.27
C8 3.12 0.35 0.52
C9 2.49 1.21 -0.54
H10 -3.79 -0.91 -0.40
H11 -3.18 0.67 -0.94
H12 -2.74 -0.78 -1.83
H13 -2.93 -0.99 1.69
H14 -1.22 -0.80 2.03
H15 -2.22 0.63 1.68
H16 0.46 0.34 -1.99
H17 0.54 0.46 1.19
H18 0.58 -1.28 0.94
H19 2.18 -0.93 -1.00
H20 4.09 -0.06 0.32
H21 2.94 0.62 1.55
H22 1.88 2.04 -0.23
H23 3.04 1.37 -1.46

Bonds of each atom but hydrogen, with their lengths:
C1: N2 1.45, H10 1.09, H11 1.09, H12 1.08
N2: C1 1.45, C3 1.45, C4 1.39
C3: N2 1.45, H13 1.09, H14 1.09, H15 1.10
C4: N2 1.39, N5 1.28, C6 1.52
N5: C4 1.28, H16 1.01
C6: C4 1.52, C7 1.50, H17 1.10, H18 1.09
C7: C6 1.50, C8 1.50, C9 1.51, H19 1.08
C8: C7 1.50, C9 1.50, H20 1.07, H21 1.08
C9: C7 1.51, C8 1.50, H22 1.08, H23 1.08

Double bond: C4=N5

C=C(/C=C/OC(C)=O)CC:

atom x y z
C1 -1.09 0.56 2.65
C2 -0.63 0.00 1.52
C3 -0.17 0.86 0.44
C4 0.30 0.41 -0.73
O5 0.70 1.32 -1.68
C6 1.18 0.81 -2.85
C7 1.57 1.93 -3.77
O8 1.28 -0.36 -3.08
C9 -0.56 -1.49 1.32
C10 -1.04 -2.34 2.48
H11 -1.12 1.63 2.76
H12 -1.44 -0.03 3.49
H13 -0.21 1.93 0.60
H14 0.40 -0.63 -1.01
H15 1.93 1.51 -4.71
H16 2.34 2.53 -3.31
H17 0.70 2.56 -3.95
H18 0.48 -1.76 1.08
H19 -1.14 -1.74 0.42
H20 -0.45 -2.15 3.38
H21 -2.09 -2.14 2.72
H22 -0.95 -3.40 2.24

Bonds of each atom but hydrogen, with their lengths:
C1: C2 1.34, H11 1.08, H12 1.08
C2: C1 1.34, C3 1.46, C9 1.50
C3: C2 1.46, C4 1.34, H13 1.08
C4: C3 1.34, O5 1.37, H14 1.08
O5: C4 1.37, C6 1.36
C6: O5 1.36, C7 1.50, O8 1.20
C7: C6 1.50, H15 1.09, H16 1.08, H17 1.09
O8: C6 1.20
C9: C2 1.50, C10 1.52, H18 1.10, H19 1.10
C10: C9 1.52, H20 1.09, H21 1.10, H22 1.09

Double bonds: C1=C2, C3=C4, C6=O8

C3=C4 E: C2 and O5 on opposite sides

COCCc1cccc(N)c1:

atom x y z
C1 -0.68 0.20 -4.15
O2 -1.32 0.47 -2.93
C3 -0.45 0.28 -1.84
C4 -1.20 0.58 -0.56
C5 -0.32 0.40 0.65
C6 0.42 1.47 1.15
C7 1.27 1.27 2.23
C8 1.39 0.02 2.83
C9 0.65 -1.06 2.33
N10 0.80 -2.33 2.88
C11 -0.20 -0.85 1.24
H12 -0.33 -0.83 -4.20
H13 0.17 0.87 -4.31
H14 -1.41 0.37 -4.94
H15 0.42 0.94 -1.93
H16 -0.08 -0.76 -1.82
H17 -2.07 -0.08 -0.50
H18 -1.57 1.61 -0.60
H19 0.33 2.44 0.70
H20 1.84 2.10 2.63
H21 2.05 -0.13 3.67
H22 0.00 -2.94 2.75
H23 1.09 -2.33 3.85
H24 -0.78 -1.69 0.86

Bonds of each atom but hydrogen, with their lengths:
C1: O2 1.40, H12 1.09, H13 1.09, H14 1.09
O2: C1 1.40, C3 1.41
C3: O2 1.41, C4 1.51, H15 1.10, H16 1.10
C4: C3 1.51, C5 1.51, H17 1.09, H18 1.10
C5: C4 1.51, C6 1.39, C11 1.39
C6: C5 1.39, C7 1.39, H19 1.07
C7: C6 1.39, C8 1.39, H20 1.08
C8: C7 1.39, C9 1.40, H21 1.08
C9: C8 1.40, N10 1.39, C11 1.40
N10: C9 1.39, H22 1.01, H23 1.01
C11: C5 1.39, C9 1.40, H24 1.09

Aromatic bonds: C5:C6, C5:C11, C6:C7, C7:C8, C8:C9, C9:C11

Sc1ccc(-c2ccc(Cl)cc2)o1:

atom x y z
S1 2.98 -1.70 -2.99
C2 2.15 -0.47 -2.09
C3 2.32 0.88 -2.02
C4 1.41 1.35 -1.03
C5 0.74 0.26 -0.57
C6 -0.32 0.08 0.42
C7 -0.77 1.16 1.17
C8 -1.78 1.01 2.11
C9 -2.35 -0.25 2.29
Cl10 -3.62 -0.45 3.45
C11 -1.92 -1.34 1.55
C12 -0.90 -1.17 0.62
O13 1.19 -0.86 -1.20
H14 2.00 -1.97 -3.86
H15 3.01 1.45 -2.61
H16 1.26 2.37 -0.72
H17 -0.32 2.14 1.04
H18 -2.13 1.85 2.69
H19 -2.37 -2.31 1.70
H20 -0.56 -2.02 0.04

Bonds of each atom but hydrogen, with their lengths:
S1: C2 1.74, H14 1.34
C2: S1 1.74, C3 1.36, O13 1.37
C3: C2 1.36, C4 1.42, H15 1.07
C4: C3 1.42, C5 1.36, H16 1.08
C5: C4 1.36, C6 1.46, O13 1.36
C6: C5 1.46, C7 1.39, C12 1.39
C7: C6 1.39, C8 1.39, H17 1.09
C8: C7 1.39, C9 1.39, H18 1.08
C9: C8 1.39, Cl10 1.73, C11 1.39
Cl10: C9 1.73
C11: C9 1.39, C12 1.39, H19 1.08
C12: C6 1.39, C11 1.39, H20 1.08
O13: C2 1.37, C5 1.36

Aromatic bonds: C2:C3, C2:O13, C3:C4, C4:C5, C5:O13, C6:C7, C6:C12, C7:C8, C8:C9, C9:C11, C11:C12